Reaction energies, calculated (isolated molecules, 298.15 K, ±4 kJ/mol)

reaction: ΔH (kJ/mol)
CC(=O)Oc1cccc(NC(=O)CN)c1 + C -> CC + NCC(=O)Nc1cccc(OC=O)c1: 43
CC(=O)Oc1cccc(NC(=O)CN)c1 + ClCl -> NCC(=O)Nc1cccc(OC(=O)CCl)c1 + Cl: -96